**Conformers (computed, isolated molecules, atoms numbered as in the SMILES, hydrogens last, ±0.4 kJ/mol)**

FC(F)[C@@H]1CC[C@H]2CCCC[C@@H]21:

conformer  shape                                                        relative energy (kJ/mol)
1          F1-C2-C4-C5 -62°; C6 on C7 equatorial; C4 on C12 equatorial  0.0
2          F1-C2-C4-C5 58°                                              26.7

C=C[C@@H](S/C=C/[SiH3])N(C)C:

conformer  shape                                                                    relative energy (kJ/mol)
1          C1-C2-C3-S4 -144°; C2-C3-S4-C5 47°; C3-S4-C5-C6 170°; C2-C3-N8-C9 160°   0.0
2          C1-C2-C3-S4 17°; C2-C3-S4-C5 -144°; C3-S4-C5-C6 -165°; C2-C3-N8-C9 -64°  1.0
3          C1-C2-C3-S4 16°; C2-C3-S4-C5 -143°; C3-S4-C5-C6 -171°; C2-C3-N8-C9 -64°  1.1
4          C1-C2-C3-S4 2°; C2-C3-S4-C5 -76°; C3-S4-C5-C6 176°; C2-C3-N8-C9 165°     3.4
5          C1-C2-C3-S4 -143°; C2-C3-S4-C5 -79°; C3-S4-C5-C6 170°; C2-C3-N8-C9 -71°  7.0

C=C[C@@H](S/C=C\[SiH3])N(C)C:

conformer  shape                                                                    relative energy (kJ/mol)
1          C1-C2-C3-S4 -142°; C2-C3-S4-C5 47°; C3-S4-C5-C6 157°; C2-C3-N8-C9 160°   0.0
2          C1-C2-C3-S4 15°; C2-C3-S4-C5 -144°; C3-S4-C5-C6 -163°; C2-C3-N8-C9 -63°  1.0
3          C1-C2-C3-S4 2°; C2-C3-S4-C5 -79°; C3-S4-C5-C6 154°; C2-C3-N8-C9 -67°     2.5
4          C1-C2-C3-S4 116°; C2-C3-S4-C5 -71°; C3-S4-C5-C6 -180°; C2-C3-N8-C9 169°  6.7